Computed reaction thermochemistry (gas phase, 298.15 K, ±0.7 kcal/mol)

reaction: ΔH (kcal/mol), Gibbs energy of reaction (kcal/mol)
COc1ccc(C2=CC2C)cc1 + O (water) ⇌ COc1ccc(C2C(C)C2O)cc1: -27.4, -15.7